**Conformers, calculated (gas phase, atoms numbered as in the SMILES, hydrogens last, from a machine-learned potential, ±0.004 eV)**

**O=C(Cc1cccc2c(Br)nnc(/C=N\O)c12)c1nnon1**

conformer	shape	relative energy (eV)
1	O1-C2-C3-C4 7°; C2-C3-C4-C5 -117°; N12-C13-C14-N15 -111°; C14-N15-O16-H29 174°; O1-C2-C18-N19 176°	0.000
2	O1-C2-C3-C4 -34°; C2-C3-C4-C5 75°; N12-C13-C14-N15 -119°; C14-N15-O16-H29 173°; O1-C2-C18-N19 24°	0.013
3	O1-C2-C3-C4 -104°; C2-C3-C4-C5 66°; N12-C13-C14-N15 123°; C14-N15-O16-H29 -175°; O1-C2-C18-N19 10°	0.033
4	O1-C2-C3-C4 -86°; C2-C3-C4-C5 -100°; N12-C13-C14-N15 -116°; C14-N15-O16-H29 174°; O1-C2-C18-N19 4°	0.040

**O=C(Cc1cccc2c1CCO2)[C@]12CCCC[C@@H]1CCCO2**

conformer	shape	relative energy (eV)
1	O1-C2-C3-C4 -79°; C2-C3-C4-C5 -113°; O1-C2-C13-C14 118°; C2 on C13 axial; O22 on C13 equatorial; C19 on C18 equatorial; C2 on C13 axial; C14 on C13 equatorial; C17 on C18 equatorial	0.000
2	O1-C2-C3-C4 -27°; C2-C3-C4-C5 87°; O1-C2-C13-C14 106°; C2 on C13 axial; O22 on C13 equatorial; C19 on C18 equatorial; C2 on C13 axial; C14 on C13 equatorial; C17 on C18 equatorial	0.061
3	O1-C2-C3-C4 -106°; C2-C3-C4-C5 -108°; O1-C2-C13-C14 87°	0.165
4	O1-C2-C3-C4 -18°; C2-C3-C4-C5 -106°; O1-C2-C13-C14 95°	0.190
5	O1-C2-C3-C4 -7°; C2-C3-C4-C5 109°; O1-C2-C13-C14 90°	0.204

**O=C(Cc1cccc2c1CSCC2)c1ccno1**

conformer	shape	relative energy (eV)
1	O1-C2-C3-C4 -105°; C2-C3-C4-C5 -106°; O1-C2-C14-C15 10°	0.000
2	O1-C2-C3-C4 -101°; C2-C3-C4-C5 -105°; O1-C2-C14-C15 8°	0.001
3	O1-C2-C3-C4 -98°; C2-C3-C4-C5 -102°; O1-C2-C14-C15 7°	0.002
4	O1-C2-C3-C4 10°; C2-C3-C4-C5 109°; O1-C2-C14-C15 0°	0.025
5	O1-C2-C3-C4 -100°; C2-C3-C4-C5 -104°; O1-C2-C14-C15 6°	0.031

**O=C(Cc1cccc2ccncc12)[C@]12CC[C@H]1CCS2**

conformer	shape	relative energy (eV)
1	O1-C2-C3-C4 -132°; C2-C3-C4-C5 -108°; O1-C2-C14-C15 98°	0.000
2	O1-C2-C3-C4 -131°; C2-C3-C4-C5 -107°; O1-C2-C14-C15 101°	0.000
3	O1-C2-C3-C4 -102°; C2-C3-C4-C5 71°; O1-C2-C14-C15 104°	0.067
4	O1-C2-C3-C4 14°; C2-C3-C4-C5 -106°; O1-C2-C14-C15 -11°	0.080

**O=C(Cc1cccc2cnccc12)c1cnccn1**

conformer	shape	relative energy (eV)
1	O1-C2-C3-C4 106°; C2-C3-C4-C5 106°; O1-C2-C14-C15 -13°	0.000
2	O1-C2-C3-C4 -103°; C2-C3-C4-C5 -105°; O1-C2-C14-C15 13°	0.000
3	O1-C2-C3-C4 -99°; C2-C3-C4-C5 63°; O1-C2-C14-C15 12°	0.036
4	O1-C2-C3-C4 5°; C2-C3-C4-C5 -105°; O1-C2-C14-C15 3°	0.044

**O=C(Cc1ccccc1)[C@]12CC[C@H]1SC2**

conformer	shape	relative energy (eV)
1	O1-C2-C3-C4 -111°; C2-C3-C4-C5 -105°; O1-C2-C10-C11 84°	0.000
2	O1-C2-C3-C4 135°; C2-C3-C4-C5 -76°; O1-C2-C10-C11 120°	0.013
3	O1-C2-C3-C4 -115°; C2-C3-C4-C5 -129°; O1-C2-C10-C11 -170°	0.036